Bonds broken and formed (calculated, gas phase, 298.15 K, bond dissociation enthalpies in kJ/mol, ±2 kJ/mol):

CSCC(C)P(C)(C)=O + chloromethane (CCl) → methane (C) + CC(CSCCl)P(C)(C)=O
Broken: H-C in CSCC(C)P(C)(C)=O 391.8, C-Cl in chloromethane (CCl) 349.7
Formed: H-C in methane (C) 438.0, C-Cl in CC(CSCCl)P(C)(C)=O 315.6
ΔH = 741.5 - 753.6 = -12.1 kJ/mol